**Effects of one substituent, calculated (isolated molecules, 298.15 K, ±0.5 kcal/mol)**

Bond dissociation enthalpy

| substituent | molecule | product | bond dissociation enthalpy (kcal/mol) |
| --- | --- | --- | --- |
| carbamoyl | NC(=O)c1ccc(C2CC2)s1 | NC(=O)c1[c]cc(C2CC2)s1 + [H] | 114.2 |
| acetyl | CC(=O)c1ccc(C2CC2)s1 | CC(=O)c1[c]cc(C2CC2)s1 + [H] | 114.9 |
| aminomethyl | NCc1ccc(C2CC2)s1 | NCc1[c]cc(C2CC2)s1 + [H] | 114.9 |
| ethyl | CCc1ccc(C2CC2)s1 | CCc1[c]cc(C2CC2)s1 + [H] | 115.0 |
| cyclopropyl | c1cc(C2CC2)sc1C1CC1 | [c]1cc(C2CC2)sc1C1CC1 + [H] | 115.0 |
| benzyl | c1ccc(Cc2ccc(C3CC3)s2)cc1 | [c]1cc(C2CC2)sc1Cc1ccccc1 + [H] | 115.1 |
| hydroxymethyl | OCc1ccc(C2CC2)s1 | OCc1[c]cc(C2CC2)s1 + [H] | 115.1 |
| amino | Nc1ccc(C2CC2)s1 | Nc1[c]cc(C2CC2)s1 + [H] | 115.7 |
| methoxy | COc1ccc(C2CC2)s1 | COc1[c]cc(C2CC2)s1 + [H] | 115.9 |
| mercapto | Sc1ccc(C2CC2)s1 | Sc1[c]cc(C2CC2)s1 + [H] | 116.0 |
| hydroxy | Oc1ccc(C2CC2)s1 | Oc1[c]cc(C2CC2)s1 + [H] | 116.1 |
| ethynyl | C#Cc1ccc(C2CC2)s1 | C#Cc1[c]cc(C2CC2)s1 + [H] | 116.2 |
| methoxycarbonyl | COC(=O)c1ccc(C2CC2)s1 | COC(=O)c1[c]cc(C2CC2)s1 + [H] | 116.4 |
| bromo | Brc1ccc(C2CC2)s1 | Brc1[c]cc(C2CC2)s1 + [H] | 116.6 |
| trifluoromethyl | FC(F)(F)c1ccc(C2CC2)s1 | FC(F)(F)c1[c]cc(C2CC2)s1 + [H] | 116.7 |
| cyano | N#Cc1ccc(C2CC2)s1 | N#Cc1[c]cc(C2CC2)s1 + [H] | 116.7 |
| chloro | Clc1ccc(C2CC2)s1 | Clc1[c]cc(C2CC2)s1 + [H] | 116.8 |
| methylsulfonyl | CS(=O)(=O)c1ccc(C2CC2)s1 | CS(=O)(=O)c1[c]cc(C2CC2)s1 + [H] | 117.0 |
| fluoro | Fc1ccc(C2CC2)s1 | Fc1[c]cc(C2CC2)s1 + [H] | 117.5 |
| nitro | O=[N+]([O-])c1ccc(C2CC2)s1 | O=[N+]([O-])c1[c]cc(C2CC2)s1 + [H] | 118.1 |

Hydrolysis of the C(=O)-O bond with O

| substituent | molecule | product | reaction enthalpy (kcal/mol) |
| --- | --- | --- | --- |
| amino | C=CCOC(=O)CN | C=CCO + NCC(=O)O | 3.7 |
| isopropyl | C=CCOC(=O)CC(C)C | C=CCO + CC(C)CC(=O)O | 3.8 |
| propynyl | C=CCOC(=O)CC#CC | C=CCO + CC#CCC(=O)O | 3.9 |
| ethynyl | C#CCC(=O)OCC=C | C#CCC(=O)O + C=CCO | 4.0 |
| fluoro | C=CCOC(=O)CF | C=CCO + O=C(O)CF | 4.0 |
| hydroxy | C=CCOC(=O)CO | C=CCO + O=C(O)CO | 4.1 |
| acetamido | C=CCOC(=O)CNC(C)=O | C=CCO + CC(=O)NCC(=O)O | 4.1 |
| formyl | C=CCOC(=O)CC=O | C=CCO + O=CCC(=O)O | 4.1 |
| dimethylphosphino | C=CCOC(=O)CP(C)C | C=CCO + CP(C)CC(=O)O | 4.1 |
| carbamoyl | C=CCOC(=O)CC(N)=O | C=CCO + NC(=O)CC(=O)O | 4.1 |
| 4-methoxyphenyl | C=CCOC(=O)Cc1ccc(OC)cc1 | C=CCO + COc1ccc(CC(=O)O)cc1 | 4.2 |
| trifluoromethyl | C=CCOC(=O)CC(F)(F)F | C=CCO + O=C(O)CC(F)(F)F | 4.2 |
| trimethylsilyl | C=CCOC(=O)C[Si](C)(C)C | C=CCO + C[Si](C)(C)CC(=O)O | 4.2 |
| 2-furyl | C=CCOC(=O)Cc1ccco1 | C=CCO + O=C(O)Cc1ccco1 | 4.2 |
| carboxy | C=CCOC(=O)CC(=O)O | C=CCO + O=C(O)CC(=O)O | 4.5 |
| 4-nitrophenyl | C=CCOC(=O)Cc1ccc([N+](=O)[O-])cc1 | C=CCO + O=C(O)Cc1ccc([N+](=O)[O-])cc1 | 4.6 |
| phenyl | C=CCOC(=O)Cc1ccccc1 | C=CCO + O=C(O)Cc1ccccc1 | 4.9 |
| 4-aminophenyl | C=CCOC(=O)Cc1ccc(N)cc1 | C=CCO + Nc1ccc(CC(=O)O)cc1 | 4.9 |
| 4-cyanophenyl | C=CCOC(=O)Cc1ccc(C#N)cc1 | C=CCO + N#Cc1ccc(CC(=O)O)cc1 | 5.0 |
| phenoxy | C=CCOC(=O)COc1ccccc1 | C=CCO + O=C(O)COc1ccccc1 | 5.1 |

Proton affinity

| substituent | molecule | product | proton affinity (kcal/mol) |
| --- | --- | --- | --- |
| trifluoromethoxy | COC(CO)COC(F)(F)F | COC(C[OH2+])COC(F)(F)F | 195.9 |
| difluoromethyl | COC(CO)CC(F)F | COC(C[OH2+])CC(F)F | 197.2 |
| cyclobutyl | COC(CO)CC1CCC1 | COC(C[OH2+])CC1CCC1 | 200.1 |
| cyanomethyl | COC(CO)CCC#N | COC(C[OH2+])CCC#N | 202.4 |
| hydroxy | COC(CO)CO | COC(CO)C[OH2+] | 204.8 |
| 4-methoxyphenyl | COc1ccc(CC(CO)OC)cc1 | COc1ccc(CC(C[OH2+])OC)cc1 | 206.5 |
| methylthio | COC(CO)CSC | COC(C[OH2+])CSC | 207.2 |